Conformers, computed (isolated molecules, atoms numbered as in the SMILES, hydrogens last, machine-learned potential, ±0.1 kcal/mol):

**FC(F)(F)O[C@H]1CC[C@@H]2CCCC[C@H]2S1**

conformer	shape	energy above the lowest (kcal/mol)
1	F1-C2-O5-C6 59°; C2-O5-C6-C7 126°; O5 on C6 equatorial; C10 on C9 equatorial; C13 on C14 equatorial; C8 on C9 equatorial; S15 on C14 equatorial	0.00
2	F1-C2-O5-C6 176°; C2-O5-C6-C7 143°	1.75
3	F1-C2-O5-C6 75°; C2-O5-C6-C7 -42°; O5 on C6 equatorial; C10 on C9 equatorial; C13 on C14 equatorial; C8 on C9 equatorial; S15 on C14 equatorial	2.78
4	F1-C2-O5-C6 -180°; C2-O5-C6-C7 117°	6.60

**FC(F)(F)O[C@H]1CC[C@@H]2CCCC[C@@H]2S1**

conformer	shape	energy above the lowest (kcal/mol)
1	F1-C2-O5-C6 -65°; C2-O5-C6-C7 142°	0.00
2	F1-C2-O5-C6 -65°; C2-O5-C6-C7 135°	2.36
3	F1-C2-O5-C6 -65°; C2-O5-C6-C7 144°	3.06
4	F1-C2-O5-C6 158°; C2-O5-C6-C7 -87°	3.06

**C=CCCC(=O)C[C@H](O)[N+](=O)[O-]**

conformer	shape	energy above the lowest (kcal/mol)
1	C1-C2-C3-C4 119°; C2-C3-C4-C5 -63°; C3-C4-C5-O6 102°; C4-C5-C7-C8 153°; C5-C7-C8-O9 54°; hydrogen bond O9-H···O6 1.91 Å	0.00
2	C1-C2-C3-C4 -113°; C2-C3-C4-C5 -67°; C3-C4-C5-O6 -13°; C4-C5-C7-C8 160°; C5-C7-C8-O9 56°; hydrogen bond O9-H···O6 1.96 Å	0.35

**N[C@@H]1CC[C@H](CCl)CC1**

conformer	shape	energy above the lowest (kcal/mol)
1	H10-N1-C2-C3 -62°; C4-C5-C6-Cl7 173°; N1 on C2 axial; C6 on C5 equatorial	0.00
2	H10-N1-C2-C3 -61°; C4-C5-C6-Cl7 172°; N1 on C2 equatorial; C6 on C5 axial	0.87
3	H10-N1-C2-C3 -179°; C4-C5-C6-Cl7 -64°; N1 on C2 axial; C6 on C5 equatorial	1.05
4	H10-N1-C2-C3 60°; C4-C5-C6-Cl7 64°; N1 on C2 equatorial; C6 on C5 axial	1.20
5	H10-N1-C2-C3 178°; C4-C5-C6-Cl7 -66°; N1 on C2 equatorial; C6 on C5 axial	4.19

**N[C@@H]1CC[C@@H](CCl)CC1**

conformer	shape	energy above the lowest (kcal/mol)
1	H10-N1-C2-C3 -178°; C4-C5-C6-Cl7 -64°; N1 on C2 equatorial; C6 on C5 equatorial	0.00
2	H10-N1-C2-C3 -179°; C4-C5-C6-Cl7 63°; N1 on C2 equatorial; C6 on C5 equatorial	0.21
3	H10-N1-C2-C3 -60°; C4-C5-C6-Cl7 -63°; N1 on C2 axial; C6 on C5 axial	2.14
4	H10-N1-C2-C3 58°; C4-C5-C6-Cl7 -63°; N1 on C2 axial; C6 on C5 axial	3.06
5	H10-N1-C2-C3 -61°; C4-C5-C6-Cl7 66°; N1 on C2 axial; C6 on C5 axial	4.95

**NNc1cncc2cccc(C(N)=O)c12**

conformer	shape	energy above the lowest (kcal/mol)
1	H16-N1-N2-C3 -43°; N1-N2-C3-C4 -10°; C10-C11-C12-N13 -56°; C11-C12-N13-H24 -16°; hydrogen bond N2-H···O14 1.88 Å	0.00
2	H16-N1-N2-C3 -151°; N1-N2-C3-C4 7°; C10-C11-C12-N13 55°; C11-C12-N13-H24 179°; hydrogen bond N2-H···O14 1.88 Å	0.16
3	H16-N1-N2-C3 -89°; N1-N2-C3-C4 -93°; C10-C11-C12-N13 -82°; C11-C12-N13-H24 -21°; hydrogen bond N1-H···O14 2.01 Å	1.77